# Calculated geometry (gas phase, Å, at the energy minimum)

## CO/C(CBr)=N\C[Si](C)(C)C, C7H16BrNOSi

27
C7H16BrNOSi
C -1.277 2.773 -1.543
O -0.980 1.621 -0.760
C -1.243 0.391 -1.276
C -1.433 0.234 -2.747
Br 0.271 0.448 -3.688
N -1.286 -0.646 -0.549
C -1.052 -0.513 0.877
Si 0.764 -0.872 1.269
C 1.163 -2.614 0.736
C 1.850 0.338 0.354
C 0.997 -0.686 3.114
H -0.706 2.784 -2.470
H -0.988 3.622 -0.933
H -2.344 2.835 -1.757
H -1.766 -0.775 -2.949
H -2.102 0.964 -3.190
H -1.324 0.472 1.266
H -1.659 -1.264 1.387
H 0.964 -2.741 -0.329
H 2.213 -2.849 0.916
H 0.558 -3.343 1.278
H 1.711 0.254 -0.725
H 1.624 1.366 0.640
H 2.902 0.147 0.573
H 0.775 0.330 3.441
H 2.026 -0.910 3.400
H 0.344 -1.365 3.665

Rotational constants (GHz): 1.091, 0.354, 0.319

## O=CC[C@H](C[C@@H]1CO1)c1ccc(F)cc1, C12H13FO2

28
C12H13FO2
O -0.704 0.768 -3.583
C -1.291 -0.105 -2.989
C -1.265 -0.295 -1.499
C -0.286 0.629 -0.782
C 1.177 0.254 -1.086
C 1.566 -1.113 -0.611
C 2.534 -1.924 -1.345
O 1.135 -2.214 -1.431
C -0.525 0.698 0.710
C -1.006 -0.385 1.446
C -1.170 -0.304 2.826
C -0.843 0.878 3.462
F -1.001 0.965 4.794
C -0.364 1.975 2.772
C -0.209 1.872 1.395
H -1.919 -0.826 -3.542
H -2.288 -0.123 -1.147
H -1.053 -1.350 -1.314
H -0.436 1.632 -1.186
H 1.347 0.320 -2.160
H 1.829 0.985 -0.602
H 1.458 -1.307 0.451
H 3.120 -2.667 -0.820
H 2.969 -1.525 -2.253
H -1.261 -1.311 0.949
H -1.545 -1.137 3.401
H -0.127 2.884 3.305
H 0.159 2.725 0.839

Rotational constants (GHz): 1.029, 0.331, 0.290

## NCc1cccc(/C=C\CCl)c1, C10H12ClN

24
C10H12ClN
N -0.773 -1.649 2.604
C 0.492 -1.846 1.895
C 0.501 -1.380 0.459
C 0.471 -2.285 -0.597
C 0.462 -1.832 -1.915
C 0.474 -0.472 -2.185
C 0.478 0.457 -1.138
C 0.490 1.897 -1.442
C -0.212 2.852 -0.816
C -1.218 2.614 0.253
Cl -0.564 3.030 1.883
C 0.510 -0.014 0.175
H -0.989 -0.661 2.656
H -1.527 -2.079 2.083
H 1.265 -1.319 2.454
H 0.739 -2.907 1.932
H 0.471 -3.347 -0.391
H 0.453 -2.543 -2.730
H 0.472 -0.121 -3.208
H 1.123 2.201 -2.267
H -0.079 3.881 -1.125
H -2.088 3.250 0.125
H -1.525 1.575 0.303
H 0.573 0.697 0.992

Rotational constants (GHz): 1.031, 0.587, 0.394

## C=CC(=O)COC, C5H8O2

15
C5H8O2
C -2.432 1.745 -0.166
C -1.487 0.803 -0.132
C -0.070 1.186 0.091
O 0.285 2.337 0.243
C 0.987 0.099 0.127
O 0.424 -1.178 -0.027
C 1.415 -2.180 0.011
H -2.165 2.784 -0.029
H -3.470 1.496 -0.326
H -1.711 -0.244 -0.262
H 1.517 0.188 1.083
H 1.708 0.314 -0.670
H 1.944 -2.172 0.968
H 0.914 -3.135 -0.115
H 2.142 -2.043 -0.794

Rotational constants (GHz): 5.689, 1.508, 1.210

## C[C@H](CC#N)OC(=O)C[C@H]1CO1, C8H11NO3

23
C8H11NO3
C -1.990 -0.862 -1.503
C -0.948 -1.384 -0.544
C -1.544 -2.117 0.657
C -2.419 -1.248 1.444
N -3.103 -0.542 2.053
O -0.203 -0.241 -0.091
C 1.012 -0.492 0.429
O 1.476 -1.597 0.543
C 1.693 0.775 0.879
C 1.387 1.964 0.017
C 2.430 2.934 -0.305
O 2.010 1.961 -1.267
H -1.509 -0.349 -2.333
H -2.579 -1.689 -1.896
H -2.657 -0.165 -1.000
H -0.258 -2.066 -1.038
H -0.744 -2.488 1.294
H -2.120 -2.973 0.307
H 2.762 0.578 0.900
H 1.363 0.971 1.903
H 0.355 2.292 0.003
H 3.428 2.783 0.087
H 2.158 3.955 -0.539

Rotational constants (GHz): 1.587, 0.499, 0.491

## CS[C@H]1CCC[C@@H](OCCc2ccccc2)CC1, C16H24OS

42
C16H24OS
C 2.556 0.636 2.400
S 3.214 1.645 1.059
C 2.440 0.874 -0.397
C 3.100 -0.463 -0.726
C 2.536 -1.204 -1.941
C 1.148 -1.800 -1.704
C -0.035 -0.871 -1.955
O -1.085 -1.395 -1.144
C -2.384 -0.977 -1.503
C -3.247 -1.006 -0.251
C -2.706 -0.081 0.804
C -1.967 -0.574 1.878
C -1.420 0.288 2.823
C -1.595 1.662 2.700
C -2.329 2.166 1.631
C -2.882 1.299 0.695
C 0.231 0.594 -1.626
C 0.918 0.837 -0.282
H 1.474 0.727 2.470
H 2.837 -0.410 2.293
H 3.003 1.024 3.312
H 2.694 1.587 -1.189
H 4.165 -0.279 -0.873
H 3.016 -1.125 0.141
H 2.535 -0.551 -2.819
H 3.223 -2.018 -2.173
H 1.009 -2.693 -2.315
H 1.078 -2.129 -0.664
H -0.336 -0.938 -3.008
H -2.372 0.037 -1.910
H -2.792 -1.642 -2.272
H -4.265 -0.720 -0.524
H -3.281 -2.027 0.130
H -1.814 -1.642 1.967
H -0.855 -0.114 3.653
H -1.167 2.333 3.431
H -2.476 3.232 1.530
H -3.459 1.699 -0.131
H 0.825 1.035 -2.431
H -0.723 1.123 -1.639
H 0.599 0.073 0.432
H 0.587 1.793 0.125

Rotational constants (GHz): 0.475, 0.314, 0.219